Vibrations (calculated, isolated molecules, harmonic)

CC(=O)O[C@@H](CCF)c1ccco1, C9H11FO3:

Frequencies (harmonic, cm-1): 41, 44, 52, 59, 86, 99, 133, 183, 220, 246, 323, 346, 448, 472, 530, 605, 611, 640, 706, 752, 760, 834, 844, 887, 900, 914, 922, 957, 979, 1031, 1041, 1072, 1084, 1101, 1117, 1146, 1188, 1222, 1261, 1270, 1271, 1291, 1336, 1378, 1410, 1414, 1428, 1429, 1471, 1480, 1488, 1522, 1545, 1645, 1802, 3061, 3066, 3072, 3108, 3122, 3130, 3141, 3182, 3262, 3273, 3292
Zero-point energy: 119.7 kcal/mol
Entropy at 298.15 K (vibrations below 60 cm^-1 counted as 60): 483.9 J/(mol K)
Rotational constants (GHz): 0.952, 0.611, 0.446

CC(=O)O[C@@H](CCN)[C@H]1CO1, C7H13NO3:

Frequencies (harmonic, cm-1): 49, 62, 72, 82, 113, 153, 172, 190, 269, 296, 308, 369, 418, 472, 517, 592, 616, 638, 799, 838, 874, 896, 915, 927, 970, 1023, 1035, 1043, 1072, 1091, 1108, 1124, 1148, 1166, 1175, 1207, 1253, 1287, 1292, 1338, 1364, 1389, 1412, 1415, 1428, 1450, 1471, 1480, 1488, 1514, 1532, 1674, 1793, 2986, 3038, 3066, 3083, 3090, 3105, 3123, 3134, 3141, 3183, 3223, 3504, 3592
Zero-point energy: 128.2 kcal/mol
Entropy at 298.15 K (vibrations below 60 cm^-1 counted as 60): 459.7 J/(mol K)
Rotational constants (GHz): 1.271, 0.930, 0.634

CC(=O)O[C@@H](CCN)CCO, C7H15NO3:

Frequencies (harmonic, cm-1): 24, 39, 70, 89, 101, 156, 181, 194, 211, 243, 268, 304, 404, 410, 466, 516, 559, 572, 613, 640, 788, 810, 856, 902, 927, 944, 976, 1014, 1047, 1060, 1072, 1098, 1116, 1120, 1139, 1186, 1229, 1244, 1301, 1308, 1327, 1334, 1388, 1401, 1409, 1420, 1426, 1430, 1444, 1468, 1478, 1480, 1488, 1517, 1522, 1662, 1778, 2994, 3015, 3029, 3035, 3066, 3075, 3083, 3089, 3094, 3127, 3141, 3183, 3505, 3593, 3754
Zero-point energy: 142.9 kcal/mol
Entropy at 298.15 K (vibrations below 60 cm^-1 counted as 60): 472.8 J/(mol K)
Rotational constants (GHz): 1.194, 0.845, 0.631